**Geometry, computed (isolated molecules, Å, at the energy minimum)**

30
C14H14N2
H 1.4931 -3.8355 3.1639
C -1.4095 1.4001 -0.3590
C 0.6095 0.5415 0.8369
C -0.0000 3.6516 -1.1755
H -2.8717 4.9615 -1.8856
H 1.6589 0.7478 1.0832
C 0.6240 2.6848 -0.3919
C 1.4020 -5.1448 1.4692
H 0.5939 -4.4247 -1.5822
C -2.0151 4.5368 -2.4085
N 1.1611 -5.3348 0.1681
H 1.8337 -1.0693 2.2011
C 0.8169 -1.4449 2.0195
H 0.5531 4.5262 -1.4910
H 0.3329 -1.5629 2.9909
C -0.0718 1.5528 0.0217
C 1.2889 -3.9165 2.1042
H -1.9454 0.5202 -0.0332
C 0.6523 -2.9869 0.0116
H -3.0575 2.2376 -1.4300
C -1.3285 3.5050 -1.5605
H 1.6599 2.8110 -0.1028
C -2.0225 2.3641 -1.1384
H 1.6967 -6.0222 2.0299
C 0.9082 -2.8002 1.3639
H -1.3385 5.3483 -2.6670
H 0.3369 -2.1608 -0.6086
N 0.0310 -0.5192 1.2342
C 0.7914 -4.2605 -0.5307
H -2.3841 4.0941 -3.3335
SMILES: Cc1ccc(/C=N/Cc2ccncc2)cc1